# Tautomeric equilibria (calculated, gas phase, 298.15 K, ±0.02 eV)

tautomer A: tautomer B, ΔH (A to B) (eV), ΔG (A to B) (eV)
CC(C)c1ccc(Cc2ccccc2)cn1: CC(C)=C1C=CC(Cc2ccccc2)=CN1, 0.980, 0.938
CC(C)c1ccc(F)cn1: CC(C)=C1C=CC(F)=CN1, 1.115, 1.057
CC(C)c1ccc(S(C)(=O)=O)cn1: CC(C)=C1C=CC(S(C)(=O)=O)=CN1, 0.782, 0.750
CC(C)c1ccc(S)cn1: CC(C)=C1C=CC(S)=CN1, 0.943, 0.921
CC(C)c1ccc(S)cn1: C=C(C)C1=CC=C(S)CN1, 1.289, 1.298
CC(C)c1ccc(S)cn1: C=C(C)C1=CCC(=S)CN1, 1.466, 1.495
CC(C)c1ccc(S)cn1: CC(C)C1=NCC(=S)C=C1, 1.035, 1.053
CC(C)c1ccc(S)nc1: CC(C)c1ccc(=S)[nH]c1, 0.063, 0.080
CC(C)c1ccc([N+](=O)[O-])cn1: CC(C)=C1C=CC(=[N+]([O-])O)C=N1, 0.987, 0.948
CC(C)c1ccc([N+](=O)[O-])cn1: CC(C)=C1C=CC([N+](=O)[O-])C=N1, 1.117, 1.082
CC(C)c1ccc([N+](=O)[O-])cn1: CC(C)=C1C=CC([N+](=O)[O-])=CN1, 0.768, 0.740
CCc1ccc(-c2ccccc2)cn1: CC=C1C=CC(c2ccccc2)=CN1, 0.917, 0.901
CCc1ccc(C(=O)O)cn1: CC=c1ccc(=C(O)O)cn1, 1.782, 1.759
CCc1ccc(C(=O)O)cn1: CC=C1C=CC(C(=O)O)C=N1, 1.273, 1.269
CCc1ccc(C(=O)O)nc1: CC=c1ccc(=C(O)O)nc1, 1.528, 1.508
CCc1ccc(C(=O)O)nc1: CC=C1C=CC(C(=O)O)N=C1, 1.230, 1.221
CCc1ccc(C(=O)OC)nc1: CC=C1C=CC(C(=O)OC)N=C1, 1.199, 1.195
CCc1ccc(C(=O)OC)nc1: CC=c1ccc(=C(O)OC)nc1, 1.721, 1.710
CCc1ccc(C(C)=O)nc1: CC=C1C=CC(C(C)=O)N=C1, 1.251, 1.250
CCc1ccc(C(C)=O)nc1: C=C(O)c1ccc(CC)cn1, 0.366, 0.404
CCc1ccc(C(C)=O)nc1: C=C(O)C1C=CC(=CC)C=N1, 1.706, 1.738
CCc1ccc(C(C)=O)nc1: CC=c1ccc(=C(C)O)nc1, 0.940, 0.952
CCc1ccc(C(C)C)cn1: CC=C1C=CC(C(C)C)=CN1, 0.937, 0.923